# Reaction thermochemistry, calculated (gas phase, 298.15 K, machine-learned potential, ±3 kJ/mol)

reaction	type	heat of reaction (kJ/mol)
N#Cc1ccnc(Cc2ccccc2)n1 + O[N+](=O)[O-] → N#Cc1ccnc(Cc2cccc([N+](=O)[O-])c2)n1 + O	nitration of the aromatic ring with nitric acid	-127
N#Cc1ccnc(Cc2ccccc2)n1 + ClCl → N#Cc1ccnc(Cc2ccc(Cl)cc2)n1 + Cl	chlorination of the aromatic ring	-123
N#Cc1ccnc(Cc2ccccc2)n1 + O → NC(=O)c1ccnc(Cc2ccccc2)n1	addition of water to the C≡N bond	-106
N#Cc1ccnc(Cc2ccccc2)n1 + C → Cc1ccccc1 + Cc1nccc(C#N)n1	exchange of groups with methane	10
N#Cc1ccnc(Cl)n1 + O[N+](=O)[O-] → N#Cc1nc(Cl)ncc1[N+](=O)[O-] + O	nitration of the aromatic ring with nitric acid	-79
N#Cc1ccnc(Cl)n1 + O[N+](=O)[O-] → N#Cc1cc([N+](=O)[O-])nc(Cl)n1 + O	nitration of the aromatic ring with nitric acid	-95
N#Cc1ccnc(Cl)n1 + ClCl → N#Cc1cc(Cl)nc(Cl)n1 + Cl	chlorination of the aromatic ring	-121
N#Cc1nccc(-c2ccccc2)n1 + ClCl → N#Cc1nccc(-c2ccc(Cl)cc2)n1 + Cl	chlorination of the aromatic ring	-122
N#Cc1nccc(-c2ccccc2)n1 + O[N+](=O)[O-] → N#Cc1nccc(-c2ccccc2[N+](=O)[O-])n1 + O	nitration of the aromatic ring with nitric acid	-100
N#Cc1nccc(-c2ccccc2)n1 + C → C#N + Cc1nccc(-c2ccccc2)n1	exchange of groups with methane	4
N#Cc1nccc(-c2ccccc2)n1 + O → NC(=O)c1nccc(-c2ccccc2)n1	addition of water to the C≡N bond	-94
N#Cc1nccc(C(F)(F)F)n1 + ClCl → N#Cc1nc(Cl)cc(C(F)(F)F)n1 + Cl	chlorination of the aromatic ring	-121
N#Cc1nccc(C(F)(F)F)n1 + ClCl → N#Cc1ncc(Cl)c(C(F)(F)F)n1 + Cl	chlorination of the aromatic ring	-98
N#Cc1nccc(C(F)(F)F)n1 + O[N+](=O)[O-] → N#Cc1ncc([N+](=O)[O-])c(C(F)(F)F)n1 + O	nitration of the aromatic ring with nitric acid	-67
N#Cc1nccc(CN)n1 + ClCl → N#Cc1nccc(C(N)Cl)n1 + Cl	chlorination of a saturated carbon	-136
N#Cc1nccc(CN)n1 + ClCl → N#Cc1nc(Cl)cc(CN)n1 + Cl	chlorination of the aromatic ring	-125
N#Cc1nccc(CN)n1 + ClCl → N#Cc1ncc(Cl)c(CN)n1 + Cl	chlorination of the aromatic ring	-112
N#Cc1nccc(CN)n1 + C → C#N + Cc1nccc(CN)n1	exchange of groups with methane	6
N#Cc1nccc(N)n1 + ClCl → N#Cc1ncc(Cl)c(N)n1 + Cl	chlorination of the aromatic ring	-119
N#Cc1nccc(N)n1 + O[N+](=O)[O-] → N#Cc1ncc([N+](=O)[O-])c(N)n1 + O	nitration of the aromatic ring with nitric acid	-116
N#Cc1nccc(N)n1 + O → NC(=O)c1nccc(N)n1	addition of water to the C≡N bond	-92
N#Cc1nccc(N)n1 + O[N+](=O)[O-] → N#Cc1nc(N)cc([N+](=O)[O-])n1 + O	nitration of the aromatic ring with nitric acid	-106